**Computed geometry (gas phase, Å, at the energy minimum)**

26
C7H15ClN2O
H -1.158 -2.539 -0.798
C 1.327 1.252 -1.067
C -0.062 1.051 0.996
H 2.311 1.508 -1.455
C -0.266 -0.424 0.663
O -0.023 1.264 2.396
H 0.600 -2.693 -0.634
H 0.583 1.858 -1.597
H 0.493 -0.998 1.200
N 0.010 -2.368 -2.598
H -1.250 -0.772 0.971
C -0.197 -2.175 -1.170
C 1.256 1.535 0.425
Cl -1.626 0.089 -1.674
N 1.104 -0.165 -1.307
H -1.962 1.973 2.552
H 0.157 -3.344 -2.806
H -1.766 0.245 2.915
H 1.363 2.602 0.615
H -0.813 -2.064 -3.104
C -1.297 1.229 2.999
C -0.078 -0.704 -0.815
H 1.268 -0.468 -2.257
H -0.884 1.633 0.563
H -1.157 1.460 4.051
H 2.067 1.016 0.938

Structure: CO[C@H]1CCN[C@@](Cl)(CN)C1

22
C6H11ClN2O2
H 0.077 1.150 -1.529
O -2.531 -1.514 -1.260
H -1.345 2.966 1.156
O -0.024 1.611 0.464
N -0.643 -0.480 -0.504
H 2.325 1.062 -0.417
H -1.919 0.311 -1.908
C 1.819 -0.521 0.958
H 1.895 -0.462 -1.204
C -1.772 -0.574 -1.273
H -2.097 1.478 0.552
C -1.302 2.207 0.381
H 0.725 -1.945 1.991
N 0.572 -1.192 1.340
H 2.638 -1.238 0.874
C 1.657 0.205 -0.378
H 2.059 0.192 1.743
H -1.452 2.680 -0.595
H -1.155 -2.112 0.659
Cl 0.516 -2.912 -0.805
C 0.231 0.678 -0.553
C -0.275 -1.589 0.307

Structure: CO[C@H]1CCN[C@H](Cl)N1C=O

39
C13H19N3O3S
C -0.974 -1.122 0.745
H 0.998 3.857 -4.040
H -1.799 -3.976 -0.654
H 2.250 -0.896 2.373
O -2.196 -1.710 2.673
H -2.607 -2.260 0.563
H -1.443 -2.008 3.200
H 2.543 0.984 -0.325
C -0.548 0.138 -0.030
C 2.842 2.826 -1.390
H -0.572 -2.948 -1.385
C 0.249 -2.027 1.143
O -2.864 2.875 -0.437
C 2.201 1.623 -1.128
N -1.709 2.215 0.010
H 2.919 4.563 -2.651
H 0.706 -4.032 0.413
N -1.875 -1.954 -0.067
C 1.113 1.227 -1.907
H 3.682 3.131 -0.781
H -2.744 3.760 -0.084
H -2.518 0.583 -0.974
H 0.774 0.007 2.821
C 1.316 -0.931 2.942
C 0.678 2.037 -2.954
N -1.605 -0.615 1.959
C 1.335 3.234 -3.224
C -0.152 -3.422 0.689
C 2.413 3.631 -2.442
H 1.136 -1.685 0.603
H -0.171 1.728 -3.546
H -2.408 -0.049 1.706
C -1.115 -3.152 -0.462
C -1.712 1.001 -0.377
O 0.530 -2.036 2.530
H 0.158 0.708 0.574
H 1.546 -1.081 3.993
S 0.298 -0.314 -1.594
H -0.677 -3.907 1.513

Structure: CO[C@H]1CCN[C@]1(NO)[C@H](/C=N/O)Sc1ccccc1

39
C13H19N3O3S
C -1.354 -3.473 -3.706
O 0.554 2.340 1.618
C -0.237 1.421 -0.718
H 0.758 -0.486 -2.458
C 0.170 -1.332 -2.782
N -1.558 0.473 2.010
H 1.460 -1.745 -4.436
N 0.722 1.735 -1.496
C -0.259 0.091 1.481
H 0.118 -3.653 -5.263
N -0.035 -1.253 2.021
H -0.753 -1.839 1.601
H 0.455 1.984 4.097
C -0.209 0.083 -0.059
H 2.329 2.442 0.555
H -1.891 1.272 1.487
H 0.607 0.220 4.170
H -1.719 0.112 4.084
S -1.620 -0.916 -0.650
H -2.641 -3.076 -2.036
H 0.708 -0.433 -0.339
C 0.194 1.051 3.603
H 1.763 0.718 2.082
C -1.332 0.879 3.418
C -0.985 -1.708 -2.098
H -1.079 2.091 -0.573
H 1.516 3.974 0.928
C 0.561 -2.042 -3.915
H 2.389 3.104 2.210
C 0.727 1.046 2.175
O 0.513 3.018 -2.035
C -0.193 -3.110 -4.382
H -1.871 1.803 3.613
H 1.256 3.114 -2.635
C 1.770 2.992 1.316
H -1.952 -4.302 -4.057
C -1.747 -2.782 -2.570
O 1.197 -1.757 1.477
H 1.664 -2.056 2.259

Structure: CO[C@H]1CCN[C@@]1(NO)[C@H](/C=N/O)Sc1ccccc1

42
C13H24N2O3
C -1.530 0.640 -1.939
H -2.041 -1.372 -2.655
O 0.299 -0.017 0.315
O 1.535 0.843 2.070
H 2.014 0.887 -0.379
C 0.827 -2.328 -2.342
C -0.983 -1.468 2.865
H 0.171 -3.160 -2.605
H -1.985 2.401 3.223
H 1.341 0.199 2.764
H -0.371 -1.786 2.020
C 0.112 -1.006 -2.607
C 1.310 -2.455 -0.902
H 1.696 -2.395 -3.004
H -0.252 2.344 3.580
H -2.037 -1.538 2.585
H -0.148 1.782 -2.930
H -1.722 0.530 1.630
H -1.341 -1.321 -1.035
C 0.818 0.234 -2.036
O -0.665 -0.145 3.270
H -1.997 0.908 -0.991
N -0.202 1.295 -2.047
C -0.859 0.805 2.246
H -2.177 0.997 -2.741
H 0.041 -0.857 -3.689
C -0.688 3.076 1.582
H 2.559 -1.347 0.492
H -0.796 -2.111 3.720
C -1.299 -0.878 -2.028
H -1.601 3.265 1.010
C 1.382 0.035 -0.626
H 0.033 2.253 -0.199
N 0.276 2.298 0.786
H 1.657 0.532 -2.670
H 1.872 -3.382 -0.780
H 3.036 -1.200 -1.198
C 2.175 -1.258 -0.524
H -0.272 4.040 1.869
H 0.458 -2.508 -0.220
C 0.356 0.964 1.320
C -1.002 2.207 2.802

Structure: CO[C@H]1CCN[C@]1(O)O[C@H]1CCC[C@H]2CCN[C@H]21

42
C13H24N2O3
C -1.666 2.716 -1.357
C -0.346 0.736 -1.651
H 0.536 4.039 -2.425
C 1.759 1.465 -0.467
H -0.196 -4.485 0.743
H -2.358 -2.866 0.240
H -2.261 3.432 -1.921
H 1.444 2.637 -2.957
C 0.460 0.688 -0.357
H -0.849 2.073 -3.229
C -0.251 -3.425 0.505
H -2.113 -0.052 -2.277
H -1.563 -0.812 0.312
C 0.235 -1.185 1.137
H 2.286 1.381 0.483
H -0.133 1.112 0.458
H -1.293 3.230 -0.471
C -2.480 1.466 -0.954
H -3.473 1.452 -1.397
H -1.875 -3.166 1.911
C 0.791 -2.622 1.258
O 0.621 -0.337 2.188
H 1.793 -2.673 0.825
C -1.547 -2.753 0.957
H -0.106 -3.282 -0.565
O 0.773 -0.673 -0.054
N -1.721 0.277 -1.406
H 2.437 3.470 -0.890
H 0.141 0.071 -2.367
H 2.383 0.989 -1.231
C 1.498 2.918 -0.838
H -0.123 -0.352 2.795
C 2.026 -2.806 3.259
H 2.255 -1.741 3.285
C -0.504 2.166 -2.195
O 0.800 -3.058 2.600
H -2.608 1.420 0.128
N -1.212 -1.325 1.120
H 2.844 -3.338 2.762
C 0.772 3.003 -2.176
H 0.903 3.392 -0.052
H 1.922 -3.182 4.273

Structure: CO[C@H]1CCN[C@]1(O)O[C@H]1CCC[C@@H]2CCN[C@@H]21